Computed reaction thermochemistry (gas phase, 298.15 K, ±0.04 eV)

{"reaction": "CC(C)c1ccc2ccc(C(N)=O)cc2n1 + ClCl ⇌ CC(CCl)c1ccc2ccc(C(N)=O)cc2n1 + Cl", "type": "chlorination of a saturated carbon", "heat_of_reaction_ev": -1.268}